Molecules relaxed and distorted, computed positions (Å). Atoms in the order of the SMILES, hydrogens last

O=C(C[C@@H]1CO1)[C@H](O)c1ccncc1

0.380 eV higher:
atom x y z
O1 0.048 1.670 -2.124
C2 0.270 0.921 -1.186
C3 1.261 1.293 -0.128
C4 2.554 0.498 -0.199
C5 2.968 -0.125 -1.413
O6 2.446 -0.887 -0.297
C7 -0.498 -0.339 -1.090
O8 -1.399 -0.422 -2.148
C9 -1.250 -0.490 0.249
C10 -0.587 -1.073 1.330
C11 -1.238 -1.132 2.560
N12 -2.523 -0.633 2.733
C13 -3.089 -0.074 1.673
C14 -2.508 0.013 0.429
H15 1.514 2.386 -0.245
H16 0.847 1.156 0.906
H17 3.339 0.885 0.494
H18 4.062 -0.319 -1.587
H19 2.375 -0.134 -2.284
H20 0.230 -1.151 -1.143
H21 -1.257 0.329 -2.752
H22 0.416 -1.469 1.269
H23 -0.827 -1.543 3.434
H24 -4.139 0.279 1.842
H25 -3.058 0.424 -0.411

Relaxed:
atom x y z
O1 0.045 1.678 -2.127
C2 0.257 0.951 -1.178
C3 1.271 1.314 -0.121
C4 2.554 0.522 -0.198
C5 3.002 -0.159 -1.408
O6 2.451 -0.898 -0.307
C7 -0.518 -0.366 -1.080
O8 -1.419 -0.451 -2.145
C9 -1.221 -0.482 0.253
C10 -0.592 -1.069 1.346
C11 -1.265 -1.118 2.560
N12 -2.497 -0.637 2.746
C13 -3.094 -0.087 1.685
C14 -2.507 0.013 0.429
H15 1.507 2.369 -0.252
H16 0.834 1.175 0.868
H17 3.311 0.845 0.507
H18 4.058 -0.318 -1.576
H19 2.380 -0.131 -2.296
H20 0.231 -1.164 -1.137
H21 -1.256 0.332 -2.691
H22 0.403 -1.486 1.253
H23 -0.797 -1.573 3.424
H24 -4.094 0.290 1.848
H25 -3.044 0.448 -0.400

CC(C)[C@@H]1C=C1C(=O)O

Relaxed:
atom x y z
C1 0.628 0.986 -1.332
C2 0.170 -0.463 -1.263
C3 1.344 -1.385 -0.948
C4 -0.923 -0.678 -0.233
C5 -1.912 0.398 0.149
C6 -0.992 0.130 1.027
C7 -0.340 0.453 2.290
O8 0.728 0.019 2.638
O9 -1.067 1.312 3.030
H10 -0.198 1.663 -1.556
H11 1.065 1.296 -0.381
H12 1.385 1.108 -2.104
H13 -0.240 -0.744 -2.239
H14 1.765 -1.132 0.026
H15 2.129 -1.293 -1.698
H16 1.029 -2.429 -0.914
H17 -1.265 -1.709 -0.176
H18 -2.754 0.996 -0.147
H19 -0.554 1.471 3.833

1.266 eV higher:
atom x y z
C1 0.663 0.952 -1.346
C2 0.166 -0.463 -1.332
C3 1.283 -1.419 -0.961
C4 -0.882 -0.608 -0.275
C5 -1.942 0.391 0.149
C6 -0.996 0.131 1.060
C7 -0.266 0.448 2.297
O8 0.688 0.006 2.689
O9 -1.083 1.340 2.986
H10 -0.153 1.655 -1.507
H11 1.123 1.248 -0.357
H12 1.351 1.127 -2.134
H13 -0.230 -0.738 -2.227
H14 1.778 -1.181 0.020
H15 2.209 -1.300 -1.659
H16 1.031 -2.458 -0.931
H17 -1.321 -1.730 -0.133
H18 -2.787 1.006 -0.136
H19 -0.527 1.491 3.870

CC(C)(C)CSSCS(C)(=O)=O

2.067 eV higher:
atom x y z
C1 0.871 -1.285 -1.346
C2 0.364 -1.996 -0.215
C3 -0.912 -2.687 -0.461
C4 1.472 -2.988 0.315
C5 0.082 -1.061 1.056
S6 1.303 0.047 1.642
S7 1.522 1.702 0.499
C8 0.367 2.811 1.203
S9 -1.275 2.924 0.566
C10 -1.035 3.295 -1.143
O11 -1.925 4.033 1.152
O12 -1.827 1.649 0.618
H13 1.906 -0.672 -1.180
H14 1.045 -1.990 -2.171
H15 0.156 -0.486 -1.658
H16 -1.200 -3.336 0.415
H17 -1.702 -2.012 -0.922
H18 -0.774 -3.444 -1.255
H19 2.393 -2.422 0.594
H20 1.093 -3.442 1.163
H21 1.515 -3.671 -0.482
H22 -0.871 -0.304 0.647
H23 -0.316 -1.520 1.872
H24 0.264 2.595 2.240
H25 0.832 3.880 1.102
H26 -0.556 4.312 -1.257
H27 -2.025 3.400 -1.566
H28 -0.588 2.508 -1.623

Relaxed:
atom x y z
C1 0.863 -1.232 -1.384
C2 0.373 -1.968 -0.141
C3 -0.912 -2.726 -0.479
C4 1.437 -2.957 0.325
C5 0.016 -0.989 0.980
S6 1.370 0.037 1.629
S7 1.455 1.678 0.433
C8 0.360 2.872 1.234
S9 -1.297 2.948 0.574
C10 -1.053 3.329 -1.132
O11 -1.938 4.065 1.202
O12 -1.891 1.643 0.653
H13 1.806 -0.718 -1.195
H14 1.027 -1.943 -2.196
H15 0.131 -0.496 -1.718
H16 -1.288 -3.266 0.390
H17 -1.691 -2.041 -0.817
H18 -0.727 -3.450 -1.274
H19 2.364 -2.444 0.582
H20 1.097 -3.510 1.202
H21 1.656 -3.677 -0.463
H22 -0.791 -0.317 0.691
H23 -0.314 -1.546 1.861
H24 0.241 2.631 2.290
H25 0.789 3.869 1.132
H26 -0.544 4.285 -1.216
H27 -2.051 3.395 -1.559
H28 -0.488 2.529 -1.602

CC(=O)O/C=C/C=C/C=C\CC#N

Relaxed:
atom x y z
C1 3.300 -4.311 -1.454
C2 2.015 -3.934 -0.788
O3 1.226 -4.682 -0.287
O4 1.846 -2.578 -0.830
C5 0.706 -2.075 -0.252
C6 0.482 -0.758 -0.275
C7 -0.695 -0.176 0.325
C8 -0.964 1.145 0.322
C9 -2.146 1.698 0.948
C10 -2.517 2.988 0.979
C11 -1.776 4.124 0.330
C12 -1.354 5.127 1.313
N13 -1.032 5.913 2.097
H14 3.249 -4.050 -2.510
H15 3.462 -5.376 -1.342
H16 4.121 -3.750 -1.014
H17 0.050 -2.807 0.195
H18 1.203 -0.104 -0.751
H19 -1.392 -0.853 0.807
H20 -0.260 1.812 -0.161
H21 -2.791 0.984 1.447
H22 -3.421 3.259 1.505
H23 -2.419 4.626 -0.396
H24 -0.894 3.781 -0.206

0.692 eV higher:
atom x y z
C1 3.291 -4.360 -1.492
C2 2.041 -3.923 -0.789
O3 1.228 -4.670 -0.302
O4 1.823 -2.591 -0.807
C5 0.694 -2.054 -0.280
C6 0.463 -0.741 -0.277
C7 -0.705 -0.194 0.332
C8 -0.937 1.149 0.329
C9 -2.154 1.715 0.933
C10 -2.517 2.996 0.949
C11 -1.795 4.143 0.322
C12 -1.323 5.129 1.345
N13 -1.059 5.873 2.113
H14 3.238 -4.038 -2.492
H15 3.461 -5.376 -1.328
H16 4.128 -3.705 -1.020
H17 0.021 -2.823 0.212
H18 1.186 -0.095 -0.714
H19 -1.380 -0.832 0.792
H20 -0.271 1.824 -0.184
H21 -2.812 1.006 1.429
H22 -3.411 3.293 1.493
H23 -2.428 4.592 -0.364
H24 -0.923 3.746 -0.196

CC(=N)CCO

0.245 eV higher:
atom x y z
C1 1.442 1.440 0.008
C2 0.524 0.357 -0.308
N3 0.531 -0.282 -1.423
C4 -0.465 -0.026 0.730
C5 -1.511 -1.055 0.297
O6 -0.936 -2.285 -0.034
H7 2.135 1.652 -0.830
H8 1.955 1.284 0.909
H9 0.863 2.412 0.123
H10 1.202 0.043 -2.080
H11 -0.976 0.851 1.105
H12 0.116 -0.431 1.637
H13 -2.106 -0.643 -0.481
H14 -2.183 -1.275 1.159
H15 -0.386 -2.119 -0.806

Relaxed:
atom x y z
C1 1.418 1.484 -0.010
C2 0.488 0.350 -0.331
N3 0.480 -0.294 -1.432
C4 -0.484 -0.034 0.754
C5 -1.518 -1.059 0.323
O6 -0.934 -2.290 -0.046
H7 2.139 1.645 -0.808
H8 1.954 1.278 0.917
H9 0.850 2.402 0.147
H10 1.188 0.068 -2.068
H11 -0.983 0.872 1.109
H12 0.091 -0.422 1.600
H13 -2.113 -0.650 -0.498
H14 -2.190 -1.269 1.154
H15 -0.386 -2.079 -0.813

COc1ccc(/C=C\[C@@H]2C[C@H]2OC(C)=O)cc1

Relaxed:
atom x y z
C1 -4.296 -1.618 -1.159
O2 -3.884 -0.545 -1.981
C3 -2.580 -0.168 -1.888
C4 -2.189 0.875 -2.730
C5 -0.882 1.324 -2.714
C6 0.069 0.763 -1.848
C7 1.455 1.256 -1.858
C8 2.230 1.470 -0.786
C9 1.819 1.353 0.624
C10 2.646 2.052 1.688
C11 2.660 0.573 1.592
O12 2.001 -0.088 2.655
C13 1.556 -1.329 2.369
C14 0.860 -1.929 3.553
O15 1.704 -1.858 1.298
C16 -0.334 -0.287 -1.029
C17 -1.648 -0.756 -1.040
H18 -4.176 -1.376 -0.101
H19 -3.737 -2.527 -1.386
H20 -5.347 -1.776 -1.376
H21 -2.924 1.311 -3.391
H22 -0.588 2.129 -3.375
H23 1.876 1.475 -2.833
H24 3.247 1.808 -0.956
H25 0.755 1.306 0.816
H26 3.527 2.587 1.367
H27 2.116 2.477 2.526
H28 3.528 0.048 1.222
H29 1.495 -1.863 4.433
H30 0.613 -2.963 3.339
H31 -0.049 -1.367 3.758
H32 0.391 -0.778 -0.392
H33 -1.916 -1.581 -0.399

0.512 eV higher:
atom x y z
C1 -4.284 -1.616 -1.150
O2 -3.880 -0.533 -1.981
C3 -2.554 -0.131 -1.879
C4 -2.204 0.865 -2.744
C5 -0.834 1.283 -2.734
C6 0.085 0.740 -1.860
C7 1.451 1.250 -1.873
C8 2.270 1.486 -0.790
C9 1.804 1.364 0.603
C10 2.639 2.086 1.682
C11 2.619 0.582 1.581
O12 1.999 -0.091 2.657
C13 1.508 -1.315 2.382
C14 0.876 -1.939 3.542
O15 1.702 -1.873 1.330
C16 -0.332 -0.316 -1.041
C17 -1.678 -0.747 -1.042
H18 -4.199 -1.378 -0.084
H19 -3.696 -2.526 -1.420
H20 -5.366 -1.800 -1.389
H21 -2.940 1.340 -3.373
H22 -0.576 2.125 -3.397
H23 1.893 1.501 -2.812
H24 3.240 1.795 -0.972
H25 0.734 1.310 0.803
H26 3.505 2.576 1.360
H27 2.066 2.495 2.513
H28 3.489 0.039 1.254
H29 1.514 -1.881 4.417
H30 0.588 -2.967 3.325
H31 -0.076 -1.360 3.736
H32 0.406 -0.797 -0.375
H33 -1.915 -1.549 -0.370